# Calculated torsional profiles (isolated molecules, the rest relaxed at each angle, atoms numbered as in the SMILES, hydrogens last, ±0.1 kcal/mol)

## COC[C@@H]1C=N1

{"o2_c3_c4_c5_angle_degrees": -150, "relative_energy_kcal_per_mol": 1.4}
{"o2_c3_c4_c5_angle_degrees": -120, "relative_energy_kcal_per_mol": 0.7}
{"o2_c3_c4_c5_angle_degrees": -90, "relative_energy_kcal_per_mol": 0.2}
{"o2_c3_c4_c5_angle_degrees": -60, "relative_energy_kcal_per_mol": 0.3}
{"o2_c3_c4_c5_angle_degrees": -30, "relative_energy_kcal_per_mol": 0.2}
{"o2_c3_c4_c5_angle_degrees": 0, "relative_energy_kcal_per_mol": 0.0}
{"o2_c3_c4_c5_angle_degrees": 30, "relative_energy_kcal_per_mol": 1.1}
{"o2_c3_c4_c5_angle_degrees": 60, "relative_energy_kcal_per_mol": 3.5}
{"o2_c3_c4_c5_angle_degrees": 90, "relative_energy_kcal_per_mol": 3.5}
{"o2_c3_c4_c5_angle_degrees": 120, "relative_energy_kcal_per_mol": 1.4}
{"o2_c3_c4_c5_angle_degrees": 150, "relative_energy_kcal_per_mol": 0.4}
{"o2_c3_c4_c5_angle_degrees": 180, "relative_energy_kcal_per_mol": 1.0}

## O=C(Cl)CC(F)(F)F

{"o1_c2_c4_c5_angle_degrees": -150, "relative_energy_kcal_per_mol": 2.1}
{"o1_c2_c4_c5_angle_degrees": -120, "relative_energy_kcal_per_mol": 1.3}
{"o1_c2_c4_c5_angle_degrees": -90, "relative_energy_kcal_per_mol": 1.1}
{"o1_c2_c4_c5_angle_degrees": -60, "relative_energy_kcal_per_mol": 1.5}
{"o1_c2_c4_c5_angle_degrees": -30, "relative_energy_kcal_per_mol": 0.7}
{"o1_c2_c4_c5_angle_degrees": 0, "relative_energy_kcal_per_mol": 0.0}
{"o1_c2_c4_c5_angle_degrees": 30, "relative_energy_kcal_per_mol": 0.7}
{"o1_c2_c4_c5_angle_degrees": 60, "relative_energy_kcal_per_mol": 1.5}
{"o1_c2_c4_c5_angle_degrees": 90, "relative_energy_kcal_per_mol": 1.1}
{"o1_c2_c4_c5_angle_degrees": 120, "relative_energy_kcal_per_mol": 1.3}
{"o1_c2_c4_c5_angle_degrees": 150, "relative_energy_kcal_per_mol": 2.1}
{"o1_c2_c4_c5_angle_degrees": 180, "relative_energy_kcal_per_mol": 2.6}

## O=C1C[C@@H](c2cccs2)C(=O)O1

{"c3_c4_c5_c6_angle_degrees": -150, "relative_energy_kcal_per_mol": 0.1}
{"c3_c4_c5_c6_angle_degrees": -120, "relative_energy_kcal_per_mol": 0.1}
{"c3_c4_c5_c6_angle_degrees": -90, "relative_energy_kcal_per_mol": 0.5}
{"c3_c4_c5_c6_angle_degrees": -60, "relative_energy_kcal_per_mol": 0.9}
{"c3_c4_c5_c6_angle_degrees": -30, "relative_energy_kcal_per_mol": 0.1}
{"c3_c4_c5_c6_angle_degrees": 0, "relative_energy_kcal_per_mol": 0.3}
{"c3_c4_c5_c6_angle_degrees": 30, "relative_energy_kcal_per_mol": 0.5}
{"c3_c4_c5_c6_angle_degrees": 60, "relative_energy_kcal_per_mol": 0.5}
{"c3_c4_c5_c6_angle_degrees": 90, "relative_energy_kcal_per_mol": 0.2}
{"c3_c4_c5_c6_angle_degrees": 120, "relative_energy_kcal_per_mol": 0.0}
{"c3_c4_c5_c6_angle_degrees": 150, "relative_energy_kcal_per_mol": 0.1}
{"c3_c4_c5_c6_angle_degrees": 180, "relative_energy_kcal_per_mol": 0.4}

## O=C(Cl)C[SiH3]

{"o1_c2_c4_si5_angle_degrees": -150, "relative_energy_kcal_per_mol": 2.0}
{"o1_c2_c4_si5_angle_degrees": -120, "relative_energy_kcal_per_mol": 0.3}
{"o1_c2_c4_si5_angle_degrees": -90, "relative_energy_kcal_per_mol": 0.0}
{"o1_c2_c4_si5_angle_degrees": -60, "relative_energy_kcal_per_mol": 1.1}
{"o1_c2_c4_si5_angle_degrees": -30, "relative_energy_kcal_per_mol": 1.6}
{"o1_c2_c4_si5_angle_degrees": 0, "relative_energy_kcal_per_mol": 1.4}
{"o1_c2_c4_si5_angle_degrees": 30, "relative_energy_kcal_per_mol": 1.6}
{"o1_c2_c4_si5_angle_degrees": 60, "relative_energy_kcal_per_mol": 1.1}
{"o1_c2_c4_si5_angle_degrees": 90, "relative_energy_kcal_per_mol": 0.0}
{"o1_c2_c4_si5_angle_degrees": 120, "relative_energy_kcal_per_mol": 0.3}
{"o1_c2_c4_si5_angle_degrees": 150, "relative_energy_kcal_per_mol": 2.0}
{"o1_c2_c4_si5_angle_degrees": 180, "relative_energy_kcal_per_mol": 3.5}

## CC1(CF)OCCO1

{"c1_c2_c3_f4_angle_degrees": -150, "relative_energy_kcal_per_mol": 1.9}
{"c1_c2_c3_f4_angle_degrees": -120, "relative_energy_kcal_per_mol": 4.8}
{"c1_c2_c3_f4_angle_degrees": -90, "relative_energy_kcal_per_mol": 2.9}
{"c1_c2_c3_f4_angle_degrees": -60, "relative_energy_kcal_per_mol": 0.2}
{"c1_c2_c3_f4_angle_degrees": -30, "relative_energy_kcal_per_mol": 1.1}
{"c1_c2_c3_f4_angle_degrees": 0, "relative_energy_kcal_per_mol": 3.5}
{"c1_c2_c3_f4_angle_degrees": 30, "relative_energy_kcal_per_mol": 1.1}
{"c1_c2_c3_f4_angle_degrees": 60, "relative_energy_kcal_per_mol": 0.2}
{"c1_c2_c3_f4_angle_degrees": 90, "relative_energy_kcal_per_mol": 2.9}
{"c1_c2_c3_f4_angle_degrees": 120, "relative_energy_kcal_per_mol": 4.8}
{"c1_c2_c3_f4_angle_degrees": 150, "relative_energy_kcal_per_mol": 1.9}
{"c1_c2_c3_f4_angle_degrees": 180, "relative_energy_kcal_per_mol": 0.0}

## COC/C=[N+](/C)[O-]

{"o2_c3_c4_n5_angle_degrees": -150, "relative_energy_kcal_per_mol": 0.7}
{"o2_c3_c4_n5_angle_degrees": -120, "relative_energy_kcal_per_mol": 1.7}
{"o2_c3_c4_n5_angle_degrees": -90, "relative_energy_kcal_per_mol": 2.1}
{"o2_c3_c4_n5_angle_degrees": -60, "relative_energy_kcal_per_mol": 3.2}
{"o2_c3_c4_n5_angle_degrees": -30, "relative_energy_kcal_per_mol": 8.4}
{"o2_c3_c4_n5_angle_degrees": 0, "relative_energy_kcal_per_mol": 10.4}
{"o2_c3_c4_n5_angle_degrees": 30, "relative_energy_kcal_per_mol": 8.4}
{"o2_c3_c4_n5_angle_degrees": 60, "relative_energy_kcal_per_mol": 3.2}
{"o2_c3_c4_n5_angle_degrees": 90, "relative_energy_kcal_per_mol": 2.1}
{"o2_c3_c4_n5_angle_degrees": 120, "relative_energy_kcal_per_mol": 1.7}
{"o2_c3_c4_n5_angle_degrees": 150, "relative_energy_kcal_per_mol": 0.7}
{"o2_c3_c4_n5_angle_degrees": 180, "relative_energy_kcal_per_mol": 0.0}